A relaxed molecule: calculated positions (Å); atoms in no particular order

31
C13H17N
H 2.289 3.318 0.974
N -2.214 -6.349 -0.364
C -1.161 -1.742 -1.350
H -1.383 2.993 1.397
H 1.654 -0.117 -0.491
H 0.795 2.581 -1.636
H 2.142 1.744 1.759
H -2.624 -3.233 -1.856
H 0.452 -4.468 0.857
C 0.577 -0.056 -0.656
C -0.312 2.982 1.610
C -1.150 -3.988 -0.490
H 0.523 4.059 -0.722
C 0.457 2.273 0.496
C 1.946 2.292 0.835
H -0.835 2.994 -1.092
H -0.164 2.478 2.566
C -0.007 -1.440 -0.625
H -1.613 -0.980 -1.972
C -0.067 0.833 0.411
C -1.737 -5.296 -0.421
H 0.424 0.378 -1.645
H 0.023 4.014 1.716
H -1.146 0.865 0.230
H 0.066 0.355 1.387
C 0.222 3.015 -0.818
H 2.548 1.849 0.042
H 1.459 -2.215 0.735
C 0.563 -2.435 0.170
C 0.003 -3.702 0.242
C -1.733 -3.004 -1.289

SMILES: CC(C)(C)CCc1ccc(C#N)cc1